Calculated vibrations (gas phase, harmonic)

COC(=O)c1cccc(CN)n1, C8H10N2O2

Frequencies (harmonic, cm-1): 31, 44, 104, 116, 159, 169, 205, 236, 305, 338, 358, 397, 436, 488, 527, 619, 674, 743, 773, 802, 842, 893, 910, 943, 961, 1011, 1016, 1024, 1099, 1128, 1163, 1166, 1185, 1189, 1227, 1258, 1284, 1357, 1380, 1403, 1462, 1477, 1489, 1497, 1498, 1507, 1623, 1637, 1674, 1774, 3046, 3066, 3096, 3147, 3183, 3188, 3204, 3228, 3494, 3575
Zero-point energy: 111.3 kcal/mol
Entropy at 298.15 K (vibrations below 60 cm^-1 counted as 60): 445.2 J/(mol K)
Rotational constants (GHz): 1.461, 0.653, 0.461

CS/C=C/C(=O)Cc1ccc(F)cc1, C11H11FOS

Frequencies (harmonic, cm-1): 20, 24, 28, 62, 104, 110, 142, 160, 210, 253, 281, 307, 364, 418, 423, 428, 466, 520, 586, 645, 673, 724, 741, 776, 826, 832, 841, 858, 885, 904, 955, 958, 970, 981, 984, 1008, 1036, 1102, 1126, 1178, 1210, 1223, 1265, 1273, 1300, 1320, 1328, 1344, 1362, 1449, 1478, 1480, 1491, 1551, 1613, 1644, 1658, 1734, 3055, 3057, 3120, 3153, 3157, 3161, 3177, 3179, 3183, 3216, 3216
Zero-point energy: 120.5 kcal/mol
Entropy at 298.15 K (vibrations below 60 cm^-1 counted as 60): 504.5 J/(mol K)
Rotational constants (GHz): 1.008, 0.257, 0.230

CS/C=C\C(=O)Cc1ccc(F)cc1, C11H11FOS

Frequencies (harmonic, cm-1): 16, 35, 50, 58, 98, 130, 158, 163, 241, 276, 304, 340, 373, 419, 425, 464, 504, 523, 637, 647, 668, 702, 728, 743, 754, 816, 830, 840, 861, 889, 952, 971, 976, 980, 985, 1006, 1036, 1113, 1150, 1180, 1216, 1227, 1266, 1288, 1304, 1326, 1351, 1358, 1394, 1450, 1479, 1485, 1490, 1552, 1612, 1643, 1658, 1706, 3054, 3055, 3107, 3150, 3150, 3158, 3183, 3185, 3187, 3215, 3216
Zero-point energy: 120.8 kcal/mol
Entropy at 298.15 K (vibrations below 60 cm^-1 counted as 60): 497.2 J/(mol K)
Rotational constants (GHz): 0.821, 0.397, 0.300

COC(=O)/C=C/C(=O)OCC(=O)O, C7H8O6

Frequencies (harmonic, cm-1): 26, 38, 49, 84, 93, 111, 150, 160, 229, 234, 262, 303, 329, 355, 464, 500, 545, 631, 646, 663, 707, 764, 788, 883, 908, 912, 981, 1010, 1042, 1057, 1099, 1162, 1186, 1192, 1220, 1247, 1303, 1322, 1338, 1353, 1440, 1469, 1479, 1496, 1507, 1713, 1783, 1794, 1848, 3068, 3093, 3151, 3154, 3185, 3213, 3216, 3775
Zero-point energy: 96.8 kcal/mol
Entropy at 298.15 K (vibrations below 60 cm^-1 counted as 60): 489.2 J/(mol K)
Rotational constants (GHz): 2.815, 0.261, 0.257